Calculated interaction energies (gas phase, molecules kept rigid in the shapes that they have in contact, zero with the same shapes far apart, ±0.4 kJ/mol)

CCCN=O and c1cnc[nH]1, N···H

distance (Å)	interaction energy (kJ/mol)
1.73	-11
1.93	-22
2.13	-25
2.33	-23
2.53	-21
2.83	-16
3.13	-12
3.63	-8
4.13	-5
5.13	-2
6.13	-1
8.13	-1

C#CCC=O and bromomethane (CBr), C···Br

distance (Å)	interaction energy (kJ/mol)
3.13	-11
3.33	-19
3.53	-21
3.73	-20
3.93	-18
4.23	-14
4.53	-11
5.03	-7
5.53	-4
6.53	-2
7.53	-1
9.53	0

CP(C)C=C=O and acetone (CC(C)=O), O···C

distance (Å)	interaction energy (kJ/mol)
2.61	-14
2.81	-21
3.01	-22
3.21	-21
3.41	-19
3.71	-16
4.01	-12
4.51	-8
5.01	-5
6.01	-3
7.01	-1
9.01	-1